**Conformers, calculated (isolated molecules, atoms numbered as in the SMILES, hydrogens last, ±0.4 kJ/mol)**

CC(C)(C)N1CS[C@@H]2CCC[C@@H](C(F)(F)F)[C@@H]21:

| conformer | shape | relative energy (kJ/mol) |
| --- | --- | --- |
| 1 | C1-C2-N5-C6 -176°; C11-C12-C13-F14 -170°; S7 on C8 axial; C13 on C12 equatorial; N5 on C17 equatorial | 0.0 |
| 2 | C1-C2-N5-C6 -180°; C11-C12-C13-F14 -50°; S7 on C8 equatorial; C13 on C12 axial; N5 on C17 axial | 7.2 |
| 3 | C1-C2-N5-C6 159°; C11-C12-C13-F14 -45° | 12.5 |
| 4 | C1-C2-N5-C6 38°; C11-C12-C13-F14 -52°; S7 on C8 equatorial; C13 on C12 axial; N5 on C17 axial | 19.8 |

CC(C)(C)N1CS[C@@H]2CCC[C@@H](C(F)(F)F)[C@H]21:

| conformer | shape | relative energy (kJ/mol) |
| --- | --- | --- |
| 1 | C1-C2-N5-C6 56°; C11-C12-C13-F14 -51°; S7 on C8 equatorial; C13 on C12 axial; N5 on C17 equatorial | 0.0 |
| 2 | C1-C2-N5-C6 -65°; C11-C12-C13-F14 -43° | 9.2 |
| 3 | C1-C2-N5-C6 -157°; C11-C12-C13-F14 166°; S7 on C8 equatorial; C13 on C12 axial; N5 on C17 equatorial | 19.5 |